**Conformers, computed (isolated molecules, atoms numbered as in the SMILES, hydrogens last, machine-learned potential, ±0.4 kJ/mol)**

**C[C@@H]1CCNC[C@@H]1CC[C@H]1CCNC1**

conformer  shape                                                                                         relative energy (kJ/mol)
1          C6-C7-C8-C9 58°; C7-C8-C9-C10 170°; C8-C9-C10-C11 64°; C1 on C2 equatorial; C8 on C7 axial    0.0
2          C6-C7-C8-C9 54°; C7-C8-C9-C10 56°; C8-C9-C10-C11 60°; C1 on C2 equatorial; C8 on C7 axial     0.5
3          C6-C7-C8-C9 140°; C7-C8-C9-C10 179°; C8-C9-C10-C11 66°; C1 on C2 equatorial; C8 on C7 axial   4.4
4          C6-C7-C8-C9 126°; C7-C8-C9-C10 -68°; C8-C9-C10-C11 179°; C1 on C2 equatorial; C8 on C7 axial  6.4
5          C6-C7-C8-C9 -61°; C7-C8-C9-C10 -177°; C8-C9-C10-C11 70°; C1 on C2 equatorial; C8 on C7 axial  12.0

**C[C@@H]1CCNC[C@H]1CC[C@@H]1CCNC1**

conformer  shape                                                                                               relative energy (kJ/mol)
1          C6-C7-C8-C9 -58°; C7-C8-C9-C10 -170°; C8-C9-C10-C11 -64°; C1 on C2 equatorial; C8 on C7 equatorial  0.0
2          C6-C7-C8-C9 70°; C7-C8-C9-C10 -179°; C8-C9-C10-C11 -65°; C1 on C2 equatorial; C8 on C7 equatorial   0.9
3          C6-C7-C8-C9 -56°; C7-C8-C9-C10 -57°; C8-C9-C10-C11 -60°; C1 on C2 equatorial; C8 on C7 equatorial   2.8
4          C6-C7-C8-C9 -58°; C7-C8-C9-C10 -170°; C8-C9-C10-C11 -62°; C1 on C2 equatorial; C8 on C7 equatorial  3.5

**C[C@@H]1CCNC[C@H]1CC[C@H]1CCNC1**

conformer  shape                                                                                               relative energy (kJ/mol)
1          C6-C7-C8-C9 -55°; C7-C8-C9-C10 -56°; C8-C9-C10-C11 -175°; C1 on C2 equatorial; C8 on C7 equatorial  0.0
2          C6-C7-C8-C9 -58°; C7-C8-C9-C10 -170°; C8-C9-C10-C11 180°; C1 on C2 equatorial; C8 on C7 equatorial  1.4
3          C6-C7-C8-C9 70°; C7-C8-C9-C10 -176°; C8-C9-C10-C11 67°; C1 on C2 equatorial; C8 on C7 equatorial    1.6
4          C6-C7-C8-C9 70°; C7-C8-C9-C10 -175°; C8-C9-C10-C11 179°; C1 on C2 equatorial; C8 on C7 equatorial   1.8
5          C6-C7-C8-C9 -137°; C7-C8-C9-C10 180°; C8-C9-C10-C11 65°; C1 on C2 equatorial; C8 on C7 equatorial   4.7

**C#CCC[SiH2]OC**

conformer  shape                                                     relative energy (kJ/mol)
1          C2-C3-C4-Si5 -179°; C3-C4-Si5-O6 -57°; C4-Si5-O6-C7 179°  0.0
2          C2-C3-C4-Si5 63°; C3-C4-Si5-O6 52°; C4-Si5-O6-C7 -175°    0.3
3          C2-C3-C4-Si5 -179°; C3-C4-Si5-O6 56°; C4-Si5-O6-C7 63°    1.9
4          C2-C3-C4-Si5 59°; C3-C4-Si5-O6 158°; C4-Si5-O6-C7 174°    2.2
5          C2-C3-C4-Si5 180°; C3-C4-Si5-O6 -180°; C4-Si5-O6-C7 180°  2.5

**NN[C@@]12CCOC[C@H]1CCN2**

conformer  shape                                                                                                                           relative energy (kJ/mol)
1          H12-N1-N2-C3 151°; N1-N2-C3-C4 65°; N2 on C3 axial; N11 on C3 equatorial; C9 on C8 equatorial                                   0.0
2          H12-N1-N2-C3 152°; N1-N2-C3-C4 61°; N2 on C3 axial; N11 on C3 equatorial; C9 on C8 equatorial; hydrogen bond N1-H···N11 2.23 Å  6.1
3          H12-N1-N2-C3 165°; N1-N2-C3-C4 168°; N2 on C3 axial; N11 on C3 equatorial; C9 on C8 equatorial                                  6.4
4          H12-N1-N2-C3 155°; N1-N2-C3-C4 171°; N2 on C3 axial; N11 on C3 equatorial; C9 on C8 equatorial                                  12.0

**OCC=C=CF**

conformer  shape                               relative energy (kJ/mol)
1          H7-O1-C2-C3 -43°; O1-C2-C3-C4 5°    0.0
2          H7-O1-C2-C3 -62°; O1-C2-C3-C4 121°  0.7
3          H7-O1-C2-C3 172°; O1-C2-C3-C4 130°  5.4
4          H7-O1-C2-C3 72°; O1-C2-C3-C4 122°   6.6